Vibrations (computed, isolated molecules, harmonic)

CO/C=C/C(=O)Cc1ccccc1, C11H12O2

Frequencies (harmonic, cm-1): 19, 30, 47, 88, 140, 142, 233, 258, 286, 315, 352, 393, 410, 471, 529, 572, 620, 633, 699, 718, 770, 819, 853, 861, 927, 939, 951, 983, 989, 1007, 1008, 1019, 1050, 1091, 1122, 1173, 1184, 1199, 1202, 1222, 1228, 1283, 1301, 1332, 1341, 1360, 1371, 1474, 1476, 1488, 1504, 1515, 1532, 1632, 1652, 1657, 1745, 3034, 3050, 3107, 3118, 3168, 3171, 3174, 3186, 3196, 3208, 3211, 3212
Zero-point energy: 539 kJ/mol
Entropy at 298.15 K (vibrations below 60 cm^-1 counted as 60): 463.2 J/(mol K)
Rotational constants (GHz): 1.192, 0.459, 0.385

COCC(=O)/C=C\B(O)O, C5H9BO4

Frequencies (harmonic, cm-1): 28, 45, 96, 124, 158, 206, 231, 270, 274, 388, 419, 481, 510, 542, 612, 661, 713, 736, 798, 863, 890, 968, 1031, 1041, 1052, 1146, 1158, 1187, 1208, 1224, 1234, 1312, 1348, 1374, 1451, 1467, 1473, 1488, 1505, 1514, 1649, 1730, 3003, 3027, 3065, 3089, 3134, 3152, 3177, 3568, 3855
Zero-point energy: 393 kJ/mol
Entropy at 298.15 K (vibrations below 60 cm^-1 counted as 60): 429.0 J/(mol K)
Rotational constants (GHz): 2.865, 0.637, 0.569

COCC(=O)/C=C/C(=O)OC, C7H10O4

Frequencies (harmonic, cm-1): 23, 41, 71, 84, 97, 135, 156, 172, 226, 231, 258, 296, 344, 439, 512, 557, 619, 723, 734, 874, 894, 967, 1018, 1025, 1029, 1046, 1143, 1186, 1186, 1190, 1216, 1239, 1242, 1260, 1323, 1339, 1398, 1476, 1478, 1496, 1496, 1502, 1508, 1518, 1684, 1752, 1784, 2987, 3003, 3035, 3062, 3067, 3149, 3151, 3183, 3208, 3225
Zero-point energy: 437 kJ/mol
Entropy at 298.15 K (vibrations below 60 cm^-1 counted as 60): 471.6 J/(mol K)
Rotational constants (GHz): 2.452, 0.428, 0.367